# Isomers, computed (gas phase, 298.15 K, ±0.3 kcal/mol)

## C12H18F3NO2S

{"isomer": "O=C(N[C@H]1CSC[C@@H]1C(F)(F)F)[C@@H]1CCCOCC1", "relative_enthalpy_kcal_per_mol": 0.0}
{"isomer": "O=C(N[C@H]1CSC[C@@H]1C(F)(F)F)[C@H]1CCCOCC1", "relative_enthalpy_kcal_per_mol": 0.7}
{"isomer": "O=C(N[C@H]1CSC[C@H]1C(F)(F)F)[C@@H]1CCCOCC1", "relative_enthalpy_kcal_per_mol": 1.1}
{"isomer": "O=C(N[C@H]1CSC[C@H]1C(F)(F)F)[C@H]1CCCOCC1", "relative_enthalpy_kcal_per_mol": 1.6}

## C18H30N4O

{"isomer": "ON[C@H]1C[C@@H]2CC[C@H]3CCC[C@H](NCc4cc[nH]c4)N[C@H]3[C@H]2C1", "relative_enthalpy_kcal_per_mol": 0.0}
{"isomer": "ON[C@H]1C[C@H]2CC[C@@H]3CCC[C@H](NCc4cc[nH]c4)N[C@H]3[C@@H]2C1", "relative_enthalpy_kcal_per_mol": 0.7}
{"isomer": "ON[C@H]1C[C@H]2CC[C@@H]3CCC[C@@H](NCc4cc[nH]c4)N[C@H]3[C@H]2C1", "relative_enthalpy_kcal_per_mol": 1.9}
{"isomer": "ON[C@H]1C[C@H]2CC[C@H]3CCC[C@@H](NCc4cc[nH]c4)N[C@H]3[C@H]2C1", "relative_enthalpy_kcal_per_mol": 4.7}

## C6H9F2NO

{"isomer": "NC[C@H](C=O)/C=C/C(F)F", "relative_enthalpy_kcal_per_mol": 0.0}
{"isomer": "NC[C@H](C=O)/C=C\\C(F)F", "relative_enthalpy_kcal_per_mol": 2.3}